## Calculated reaction enthalpies from bond strengths (gas phase, 298.15 K, bond dissociation enthalpies in kcal/mol, machine-learned potential, ±0.5 kcal/mol)

COC(C)(O)O + N -> NO + COC(C)O
Broken: O-C in COC(C)(O)O 103.0, N-H in N 107.2
Formed: O-N in NO 63.6, C-H in COC(C)O 96.4
ΔH = 210.2 - 160.0 = 50.2 kcal/mol

COC(O)(O)CC(C)=O + Cl -> CCl + COC(O)(O)CC=O
Broken: C-C in COC(O)(O)CC(C)=O 87.3, Cl-H in Cl 103.0
Formed: C-Cl in CCl 83.6, C-H in COC(O)(O)CC=O 90.6
ΔH = 190.3 - 174.2 = 16.1 kcal/mol